Calculated bonds broken and formed (gas phase, 298.15 K, bond dissociation enthalpies in kJ/mol, machine-learned potential, ±2 kJ/mol)

CC(CCF)C(C)(C)C + water, O → methanol, CO + CC(C)(C)CCCF: ΔH 56.8 kJ/mol
  broken: C-C in CC(CCF)C(C)(C)C 361.0, O-H in water, O 496.4
  formed: C-O in methanol, CO 384.1, C-H in CC(C)(C)CCCF 416.5

N#CCC1CCOC1=O + hydrogen peroxide, OO → N#CO + O=C1OCCC1CO: ΔH -181.7 kJ/mol
  broken: C-C in N#CCC1CCOC1=O 505.5, O-O in hydrogen peroxide, OO 209.5
  formed: C-O in N#CO 491.9, C-O in O=C1OCCC1CO 404.8

CC(CS)C1CC1 + hydrogen, [H][H] → SCCC1CC1 + methane, C: ΔH -44.9 kJ/mol
  broken: C-C in CC(CS)C1CC1 357.6, H-H in hydrogen, [H][H] 435.4
  formed: C-H in SCCC1CC1 399.9, C-H in methane, C 438.0